Reaction enthalpies from bond strengths (computed, gas phase, 298.15 K, bond dissociation enthalpies in kcal/mol, from a machine-learned potential, ±0.5 kcal/mol)

Cc1ccncc1 + CCl (chloromethane) → C (methane) + ClCc1ccncc1; broken H-C in Cc1ccncc1 90.8, C-Cl in CCl (chloromethane) 83.6; formed H-C in C (methane) 104.7, C-Cl in ClCc1ccncc1 71.5; ΔH 174.4 - 176.2 = -1.8 kcal/mol

FC(F)c1cccnc1 (3-difluoromethylpyridine) + Br (hydrogen bromide) → Brc1cccnc1 (3-bromopyridine) + FCF; broken C-C in FC(F)c1cccnc1 (3-difluoromethylpyridine) 105.3, Br-H in Br (hydrogen bromide) 87.2; formed C-Br in Brc1cccnc1 (3-bromopyridine) 81.7, C-H in FCF 101.6; ΔH 192.5 - 183.3 = 9.2 kcal/mol

CCC(C)P(C)C + Cl (hydrogen chloride) → CCCl (chloroethane) + CCP(C)C; broken C-C in CCC(C)P(C)C 82.4, Cl-H in Cl (hydrogen chloride) 103.0; formed C-Cl in CCCl (chloroethane) 84.7, C-H in CCP(C)C 95.4; ΔH 185.4 - 180.1 = 5.3 kcal/mol

C1CCC2CCCC2C1 + OO (hydrogen peroxide) → O (water) + OC1CCC2CCCCC12; broken H-C in C1CCC2CCCC2C1 97.0, O-O in OO (hydrogen peroxide) 50.1; formed H-O in O (water) 118.6, C-O in OC1CCC2CCCCC12 93.5; ΔH 147.1 - 212.1 = -65.0 kcal/mol